A relaxed molecule, calculated positions (pm). Atoms in the order of the SMILES, hydrogens last

C#CCCC(=O)O/N=C/C(F)F

Bonds of each atom but hydrogen, with their lengths:
C1: C2 120.5, H13 106.1
C2: C1 120.5, C3 146.0
C3: C2 146.0, C4 152.5, H14 108.9, H15 109.0
C4: C3 152.5, C5 150.4, H16 109.0, H17 108.9
C5: C4 150.4, O6 119.1, O7 138.0
O6: C5 119.1
O7: C5 138.0, N8 140.1
N8: O7 140.1, C9 127.1
C9: N8 127.1, C10 149.2, H18 108.5
C10: C9 149.2, F11 135.6, F12 135.6, H19 108.6
F11: C10 135.6
F12: C10 135.6

Double bonds: C5=O6, N8=C9
Triple bond: C1#C2

N8=C9 E: O7 and C10 on opposite sides

19
C#CCCC(=O)O/N=C/C(F)F
C -85.5 -77.2 488.4
C -54.2 -12.0 392.0
C -16.6 64.0 273.1
C -26.2 -22.0 147.5
C 12.7 56.1 25.0
O 47.2 170.0 20.6
O 2.2 -27.1 -84.6
N 36.9 37.5 -204.0
C 26.1 -44.2 -300.7
C 59.5 9.0 -436.0
F 159.4 -65.4 -489.7
F -48.2 -4.8 -517.2
H -112.8 -133.5 574.1
H 84.9 101.9 284.0
H -81.2 151.2 263.0
H 38.8 -109.2 154.9
H -127.3 -60.0 133.7
H -5.3 -147.5 -290.1
H 89.6 113.3 -433.7